Relaxed molecules, calculated positions (pm). Atoms in no particular order

Positions:
C1 168.4 -113.4 -29.7
C2 215.5 -216.2 72.3
H3 343.5 -19.5 219.5
H4 253.3 -310.6 36.3
H5 37.4 2.0 102.1
C6 -42.9 -0.7 -91.6
C7 -161.4 77.1 -64.7
H8 181.4 -140.1 -133.6
H9 -445.8 239.4 -90.4
C10 294.8 -92.0 48.2
C11 49.3 -32.6 0.3
H12 159.1 -219.8 164.5
C13 -298.9 191.0 62.0
H14 387.8 -100.7 -6.6
H15 -31.6 -33.8 -194.2
C16 -263.9 117.6 -145.0
C17 -353.6 192.0 -61.9
O18 -181.9 121.7 62.5
H19 -328.9 232.9 156.2
H20 -273.7 96.7 -250.0
O21 292.3 9.8 143.9

Bonds of each atom but hydrogen, with their lengths:
C1: C2 152.3, H8 108.1, C10 150.0, C11 147.0
C2: C1 152.3, H4 107.9, C10 149.3, H12 108.1
C6: C7 144.3, C11 134.0, H15 108.4
C7: C6 144.3, C16 136.4, O18 136.3
C10: C1 150.0, C2 149.3, H14 108.3, O21 139.7
C11: C1 147.0, H5 108.2, C6 134.0
C13: C17 135.4, O18 136.0, H19 107.4
C16: C7 136.4, C17 143.1, H20 107.5
C17: H9 107.5, C13 135.4, C16 143.1
O18: C7 136.3, C13 136.0
O21: H3 95.9, C10 139.7

Double bond: C6=C11
Aromatic bonds: C7:C16, C7:O18, C13:C17, C13:O18, C16:C17

SMILES: O[C@H]1C[C@H]1/C=C/c1ccco1

Atoms in the order of the SMILES: O21, C10, C2, C1, C11, C6, C7, C16, C17, C13, O18

---

Positions:
H1 -204.5 80.3 -27.3
N2 251.6 72.4 -358.9
C3 -24.9 71.5 -144.2
C4 107.9 28.7 -147.4
O5 -80.8 -104.0 297.6
H6 -292.5 -25.0 277.7
C7 86.8 -61.0 74.5
H8 -66.6 122.8 -229.5
C9 -101.8 47.8 -31.2
C10 -124.3 -46.8 201.0
C11 -45.9 -18.6 77.9
C12 164.1 -37.6 -38.0
H13 127.5 -112.1 160.5
C14 187.4 52.9 -264.4
O15 -250.8 -1.5 193.9
H16 267.1 -69.8 -42.1

Bonds of each atom but hydrogen, with their lengths:
N2: C14 115.9
C3: C4 139.6, H8 107.9, C9 138.7
C4: C3 139.6, C12 139.7, C14 143.5
O5: C10 120.4
C7: C11 139.4, C12 138.5, H13 108.0
C9: H1 107.8, C3 138.7, C11 139.4
C10: O5 120.4, C11 148.6, O15 134.6
C11: C7 139.4, C9 139.4, C10 148.6
C12: C4 139.7, C7 138.5, H16 108.0
C14: N2 115.9, C4 143.5
O15: H6 96.5, C10 134.6

Double bond: O5=C10
Triple bond: N2#C14
Aromatic bonds: C3:C4, C3:C9, C4:C12, C7:C11, C7:C12, C9:C11

SMILES: N#Cc1ccc(C(=O)O)cc1

Atoms in the order of the SMILES: N2, C14, C4, C12, C7, C11, C10, O5, O15, C9, C3